**Calculated bond strengths (isolated molecules, 298.15 K, ±0.03 eV)**

CC(=O)NCCCCCOC(C)=O

bond	radicals formed	bond dissociation enthalpy (eV)
N-H	CC(=O)[N]CCCCCOC(C)=O + [H]	4.709
C-O	CC(=O)NCCCCC[O] + C[C]=O	4.350
C-H	[CH2]C(=O)OCCCCCNC(C)=O + [H]	4.337
C-H	[CH2]C(=O)NCCCCCOC(C)=O + [H]	4.260
C-N	C[C]=O + CC(=O)OCCCCC[NH]	4.240
C-H	CC(=O)NCCCC[CH]OC(C)=O + [H]	4.231
C-H	CC(=O)NCCC[CH]COC(C)=O + [H]	4.231
C-N	CC([NH])=O + [CH2]CCCCOC(C)=O	4.222
C-H	CC(=O)NC[CH]CCCOC(C)=O + [H]	4.220
C-H	CC(=O)NCC[CH]CCOC(C)=O + [H]	4.193
C-H	CC(=O)N[CH]CCCCOC(C)=O + [H]	4.154
C-C	CC(=O)NCCCCCO[C]=O + [CH3]	4.121
C-C	[CH2]CCNC(C)=O + [CH2]COC(C)=O	3.974
C-C	[CH2]CNC(C)=O + [CH2]CCOC(C)=O	3.969
C-C	[CH2]CCCNC(C)=O + [CH2]OC(C)=O	3.941
C-O	[CH2]CCCCNC(C)=O + CC([O])=O	3.933
C-C	[CH3] + CC(=O)OCCCCCN[C]=O	3.848
C-C	[CH2]NC(C)=O + [CH2]CCCOC(C)=O	3.674

CS(=O)(=O)COC(=O)C(N)c1ccccc1

bond	radicals formed	bond dissociation enthalpy (eV)
C-H	CS(=O)(=O)COC(=O)C(N)c1[c]cccc1 + [H]	4.902
C-H	CS(=O)(=O)COC(=O)C(N)c1cc[c]cc1 + [H]	4.894
C-H	CS(=O)(=O)COC(=O)C(N)c1c[c]ccc1 + [H]	4.893
C-H	[CH2]S(=O)(=O)COC(=O)C(N)c1ccccc1 + [H]	4.533
N-H	CS(=O)(=O)COC(=O)C([NH])c1ccccc1 + [H]	4.391
C-O	CS(=O)(=O)C[O] + NC([C]=O)c1ccccc1	4.366
C-H	CS(=O)(=O)[CH]OC(=O)C(N)c1ccccc1 + [H]	4.327
C-O	[CH2]S(C)(=O)=O + NC(C([O])=O)c1ccccc1	3.845
C-C	CS(=O)(=O)COC(=O)[CH]N + [c]1ccccc1	3.554
C-C	CS(=O)(=O)CO[C]=O + N[CH]c1ccccc1	3.300
C-H	CS(=O)(=O)COC(=O)[C](N)c1ccccc1 + [H]	3.181
C-S	[CH3] + NC(C(=O)OC[S](=O)=O)c1ccccc1	3.155
C-N	CS(=O)(=O)COC(=O)[CH]c1ccccc1 + [NH2]	3.109
C-S	C[S](=O)=O + [CH2]OC(=O)C(N)c1ccccc1	2.952